**Vibrations (computed, gas phase, harmonic)**

C=CCC[C@@H](N)SC, C6H13NS

Harmonic vibrations (cm^-1): 44, 55, 83, 141, 162, 189, 226, 269, 325, 373, 408, 422, 496, 627, 675, 749, 846, 861, 876, 937, 959, 972, 984, 1005, 1024, 1062, 1112, 1153, 1178, 1238, 1263, 1307, 1325, 1353, 1362, 1373, 1420, 1458, 1478, 1485, 1492, 1493, 1662, 1694, 3028, 3038, 3039, 3062, 3079, 3095, 3121, 3134, 3143, 3145, 3235, 3496, 3588
Zero-point energy: 483.4 kJ/mol
Entropy at 298.15 K (vibrations below 60 cm^-1 counted as 60): 423.2 J/(mol K)
Rotational constants (GHz): 2.237, 1.100, 0.905

C=CCC[C@@H](N)c1ccc(N)cc1, C11H16N2

Harmonic vibrations (cm^-1): 32, 51, 78, 96, 147, 175, 190, 246, 270, 293, 312, 360, 389, 417, 424, 437, 491, 544, 570, 639, 649, 651, 729, 746, 831, 834, 843, 858, 872, 903, 934, 955, 969, 978, 1017, 1033, 1035, 1067, 1086, 1097, 1128, 1142, 1191, 1197, 1233, 1243, 1278, 1302, 1320, 1324, 1348, 1354, 1359, 1396, 1421, 1458, 1474, 1484, 1492, 1558, 1634, 1649, 1657, 1674, 1692, 2984, 3013, 3029, 3076, 3082, 3129, 3142, 3165, 3168, 3182, 3193, 3232, 3489, 3564, 3579, 3666
Zero-point energy: 663.6 kJ/mol
Entropy at 298.15 K (vibrations below 60 cm^-1 counted as 60): 474.6 J/(mol K)
Rotational constants (GHz): 1.186, 0.514, 0.413